**Bond dissociation enthalpies, calculated (gas phase, 298.15 K, from a machine-learned potential, ±0.6 kcal/mol)**

CSCOc1cccc(Cc2ccccc2)c1:

bond	radicals formed	bond dissociation enthalpy (kcal/mol)
C-S	[CH3] (methyl radical) + [S]COc1cccc(Cc2ccccc2)c1	73.4
C-S	C[S] + [CH2]Oc1cccc(Cc2ccccc2)c1	70.8
C-O	[CH2]SC + [O]c1cccc(Cc2ccccc2)c1	58.7
C-O	CSC[O] + [c]1cccc(Cc2ccccc2)c1	99.5
C-C	CSCOc1c[c]ccc1 + [CH2]c1ccccc1 (benzyl radical)	90.5
C-C	[CH2]c1cccc(OCSC)c1 + [c]1ccccc1 (phenyl radical)	90.4
C-H	[CH2]SCOc1cccc(Cc2ccccc2)c1 + [H] (hydrogen atom)	94.3
C-H	CS[CH]Oc1cccc(Cc2ccccc2)c1 + [H] (hydrogen atom)	92.9
C-H	CSCOc1[c]ccc(Cc2ccccc2)c1 + [H] (hydrogen atom)	112.2
C-H	CSCOc1c[c]cc(Cc2ccccc2)c1 + [H] (hydrogen atom)	112.4
C-H	CSCOc1cc[c]c(Cc2ccccc2)c1 + [H] (hydrogen atom)	113.0
C-H	CSCOc1cccc([CH]c2ccccc2)c1 + [H] (hydrogen atom)	83.1
C-H	CSCOc1cccc(Cc2[c]cccc2)c1 + [H] (hydrogen atom)	112.1
C-H	CSCOc1cccc(Cc2c[c]ccc2)c1 + [H] (hydrogen atom)	112.4
C-H	CSCOc1cccc(Cc2cc[c]cc2)c1 + [H] (hydrogen atom)	112.8
C-H	CSCOc1[c]c(Cc2ccccc2)ccc1 + [H] (hydrogen atom)	113.2

CSCOc1cccc(Cl)c1:

bond	radicals formed	bond dissociation enthalpy (kcal/mol)
C-S	[CH3] (methyl radical) + [S]COc1cccc(Cl)c1	74.4
C-S	C[S] + [CH2]Oc1cccc(Cl)c1	71.3
C-O	[CH2]SC + [O]c1cccc(Cl)c1	60.2
C-O	CSC[O] + Clc1c[c]ccc1	99.7
C-Cl	CSCOc1c[c]ccc1 + [Cl] (chlorine atom)	96.8
C-H	[CH2]SCOc1cccc(Cl)c1 + [H] (hydrogen atom)	95.1
C-H	CS[CH]Oc1cccc(Cl)c1 + [H] (hydrogen atom)	93.4
C-H	CSCOc1[c]ccc(Cl)c1 + [H] (hydrogen atom)	112.7
C-H	CSCOc1c[c]cc(Cl)c1 + [H] (hydrogen atom)	112.8
C-H	CSCOc1cc[c]c(Cl)c1 + [H] (hydrogen atom)	115.4
C-H	CSCOc1[c]c(Cl)ccc1 + [H] (hydrogen atom)	113.6

CSCOc1cccc(NC(C)=O)c1:

bond	radicals formed	bond dissociation enthalpy (kcal/mol)
C-S	[CH3] (methyl radical) + CC(=O)Nc1cccc(OC[S])c1	73.9
C-S	C[S] + [CH2]Oc1cccc(NC(C)=O)c1	71.2
C-O	[CH2]SC + CC(=O)Nc1cccc([O])c1	59.7
C-O	CSC[O] + CC(=O)Nc1c[c]ccc1	100.1
C-N	CSCOc1c[c]ccc1 + CC([NH])=O	110.0
C-N	CSCOc1cccc([NH])c1 + C[C]=O (acetyl radical)	83.1
C-C	CSCOc1cccc(N[C]=O)c1 + [CH3] (methyl radical)	87.9
C-H	[CH2]SCOc1cccc(NC(C)=O)c1 + [H] (hydrogen atom)	95.7
C-H	CS[CH]Oc1cccc(NC(C)=O)c1 + [H] (hydrogen atom)	93.3
C-H	CSCOc1[c]ccc(NC(C)=O)c1 + [H] (hydrogen atom)	113.2
C-H	CSCOc1c[c]cc(NC(C)=O)c1 + [H] (hydrogen atom)	112.8
C-H	CSCOc1cc[c]c(NC(C)=O)c1 + [H] (hydrogen atom)	114.0
N-H	CSCOc1cccc([N]C(C)=O)c1 + [H] (hydrogen atom)	95.6
C-H	[CH2]C(=O)Nc1cccc(OCSC)c1 + [H] (hydrogen atom)	97.8
C-H	CSCOc1[c]c(NC(C)=O)ccc1 + [H] (hydrogen atom)	111.7

CSCOc1cccc(O)c1:

bond	radicals formed	bond dissociation enthalpy (kcal/mol)
C-S	[CH3] (methyl radical) + Oc1cccc(OC[S])c1	74.2
C-S	C[S] + [CH2]Oc1cccc(O)c1	71.1
C-O	[CH2]SC + [O]c1cccc(O)c1	58.7
C-O	CSC[O] + Oc1c[c]ccc1	99.7
C-O	CSCOc1c[c]ccc1 + [OH] (hydroxyl radical)	111.4
C-H	[CH2]SCOc1cccc(O)c1 + [H] (hydrogen atom)	95.0
C-H	CS[CH]Oc1cccc(O)c1 + [H] (hydrogen atom)	93.1
C-H	CSCOc1[c]ccc(O)c1 + [H] (hydrogen atom)	113.1
C-H	CSCOc1c[c]cc(O)c1 + [H] (hydrogen atom)	112.7
C-H	CSCOc1cc[c]c(O)c1 + [H] (hydrogen atom)	114.3
O-H	CSCOc1cccc([O])c1 + [H] (hydrogen atom)	86.7
C-H	CSCOc1[c]c(O)ccc1 + [H] (hydrogen atom)	114.3